## Computed conformers (isolated molecules, atoms numbered as in the SMILES, hydrogens last, from a machine-learned potential, ±0.1 kcal/mol)

### N#C[C@@H]1CC[C@@H]([SiH3])C1

{"conformer": "1", "shape": "differs in other angles", "delta_e_kcal_per_mol": 0.00}
{"conformer": "2", "shape": "differs in other angles", "delta_e_kcal_per_mol": 1.44}

### O=C(O)c1cc(F)oc1O

{"conformer": "1", "shape": "O1-C2-O3-H11 0°; O1-C2-C4-C5 180°; O8-C9-O10-H13 180°; hydrogen bond O10-H···O1 1.90 Å", "delta_e_kcal_per_mol": 0.00}
{"conformer": "2", "shape": "O1-C2-O3-H11 0°; O1-C2-C4-C5 0°; O8-C9-O10-H13 180°", "delta_e_kcal_per_mol": 2.71}
{"conformer": "3", "shape": "O1-C2-O3-H11 180°; O1-C2-C4-C5 180°; O8-C9-O10-H13 180°; hydrogen bond O10-H···O1 1.84 Å", "delta_e_kcal_per_mol": 5.03}
{"conformer": "4", "shape": "O1-C2-O3-H11 0°; O1-C2-C4-C5 0°; O8-C9-O10-H13 0°", "delta_e_kcal_per_mol": 7.64}
{"conformer": "5", "shape": "O1-C2-O3-H11 0°; O1-C2-C4-C5 180°; O8-C9-O10-H13 0°", "delta_e_kcal_per_mol": 8.13}

### CN(C)[C@@H]1[C@@H](Br)c2c(ncc3ncnnc23)SC[C@@]1(Cl)N(C)C

{"conformer": "1", "shape": "C1-N2-C4-C5 -129°; C18-C19-N21-C22 -175°", "delta_e_kcal_per_mol": 0.00}
{"conformer": "2", "shape": "C1-N2-C4-C5 -108°; C18-C19-N21-C22 -43°", "delta_e_kcal_per_mol": 0.24}
{"conformer": "3", "shape": "C1-N2-C4-C5 65°; C18-C19-N21-C22 -172°", "delta_e_kcal_per_mol": 0.45}
{"conformer": "4", "shape": "C1-N2-C4-C5 21°; C18-C19-N21-C22 -173°", "delta_e_kcal_per_mol": 0.61}
{"conformer": "5", "shape": "C1-N2-C4-C5 -141°; C18-C19-N21-C22 -37°", "delta_e_kcal_per_mol": 2.50}

### CN(C)[C@@H]1[C@@H](Br)c2c(ncc3ncnnc23)SC[C@]1(Cl)N(C)C

{"conformer": "1", "shape": "C1-N2-C4-C5 -68°; C18-C19-N21-C22 166°", "delta_e_kcal_per_mol": 0.00}
{"conformer": "2", "shape": "C1-N2-C4-C5 -130°; C18-C19-N21-C22 36°", "delta_e_kcal_per_mol": 2.79}
{"conformer": "3", "shape": "C1-N2-C4-C5 -145°; C18-C19-N21-C22 173°", "delta_e_kcal_per_mol": 3.39}
{"conformer": "4", "shape": "C1-N2-C4-C5 106°; C18-C19-N21-C22 38°", "delta_e_kcal_per_mol": 3.47}